**Deprotonation enthalpies of CC(=O)C=CC=N, calculated (gas phase, 298.15 K, machine-learned potential, ±0.4 kcal/mol)**

ion formed,atom,deprotonation enthalpy (kcal/mol)
[CH2-]C(=O)C=CC=N,C,355.0